Conformers, calculated (isolated molecules, atoms numbered as in the SMILES, hydrogens last, ±0.1 kcal/mol):

**C=C/C=C/S[C@H](C=C)OC(C)=O**

| conformer | shape | ΔE (kcal/mol) |
| --- | --- | --- |
| 1 | C1-C2-C3-C4 -180°; C3-C4-S5-C6 149°; C4-S5-C6-C7 57°; S5-C6-C7-C8 -120°; S5-C6-O9-C10 -82° | 0.00 |
| 2 | C1-C2-C3-C4 180°; C3-C4-S5-C6 -155°; C4-S5-C6-C7 54°; S5-C6-C7-C8 -123°; S5-C6-O9-C10 -83° | 0.18 |
| 3 | C1-C2-C3-C4 179°; C3-C4-S5-C6 -141°; C4-S5-C6-C7 -177°; S5-C6-C7-C8 113°; S5-C6-O9-C10 -101° | 0.63 |

**CSCN(C/C=N/O)c1cc(C(N)=O)c(Br)nn1**

| conformer | shape | ΔE (kcal/mol) |
| --- | --- | --- |
| 1 | C1-S2-C3-N4 -65°; S2-C3-N4-C5 -78°; C3-N4-C5-C6 -85°; N4-C5-C6-N7 107°; C6-N7-O8-H27 -178° | 0.00 |
| 2 | C1-S2-C3-N4 -66°; S2-C3-N4-C5 -74°; C3-N4-C5-C6 -88°; N4-C5-C6-N7 -2°; C6-N7-O8-H27 179° | 0.25 |
| 3 | C1-S2-C3-N4 -180°; S2-C3-N4-C5 -96°; C3-N4-C5-C6 -84°; N4-C5-C6-N7 112°; C6-N7-O8-H27 -178° | 1.11 |
| 4 | C1-S2-C3-N4 65°; S2-C3-N4-C5 -116°; C3-N4-C5-C6 92°; N4-C5-C6-N7 -115°; C6-N7-O8-H27 177° | 2.26 |

**ClC[C@H]1C[N@]1Br**

| conformer | shape | ΔE (kcal/mol) |
| --- | --- | --- |
| 1 | Cl1-C2-C3-C4 87° | 0.00 |
| 2 | Cl1-C2-C3-C4 -154° | 0.40 |
| 3 | Cl1-C2-C3-C4 -21° | 1.44 |

**C=C[C@H](O/C=C/CC(=O)O)c1ccc(N)cc1**

| conformer | shape | ΔE (kcal/mol) |
| --- | --- | --- |
| 1 | C1-C2-C3-O4 0°; C2-C3-O4-C5 167°; C3-O4-C5-C6 -1°; C5-C6-C7-C8 -114°; C6-C7-C8-O9 119° | 0.00 |
| 2 | C1-C2-C3-O4 1°; C2-C3-O4-C5 165°; C3-O4-C5-C6 -4°; C5-C6-C7-C8 -133°; C6-C7-C8-O9 -26° | 0.20 |
| 3 | C1-C2-C3-O4 -123°; C2-C3-O4-C5 165°; C3-O4-C5-C6 3°; C5-C6-C7-C8 -129°; C6-C7-C8-O9 -19° | 0.45 |
| 4 | C1-C2-C3-O4 134°; C2-C3-O4-C5 168°; C3-O4-C5-C6 171°; C5-C6-C7-C8 -123°; C6-C7-C8-O9 -10° | 0.94 |
| 5 | C1-C2-C3-O4 -123°; C2-C3-O4-C5 174°; C3-O4-C5-C6 168°; C5-C6-C7-C8 127°; C6-C7-C8-O9 8° | 1.10 |